Geometry of O=Cc1ccno1, C4H3NO2 (calculated, isolated molecules, Å, at the energy minimum)

Rotational constants (GHz): 8.675, 2.052, 1.659

10
O=Cc1ccno1 C4H3NO2
H 0.9631 0.2487 -1.6203
O -1.0112 0.0659 0.9651
N -1.7900 0.8222 0.1080
O 2.1923 -1.3447 0.6591
C -1.0819 0.9610 -0.9870
C 0.1723 0.3121 -0.8970
C 0.1500 -0.2269 0.3496
C 1.1159 -1.0319 1.1098
H 0.7897 -1.3295 2.1172
H -1.5002 1.5232 -1.8045